**Calculated geometry and vibrations (gas phase, Å, at the energy minimum)**

**Br[C@@H]1CCCC[C@H]2CCCC[C@H]21, C11H19Br**

31
Br[C@@H]1CCCC[C@H]2CCCC[C@H]21 C11H19Br
C 1.0513 2.0203 -0.3865
C 0.9215 -0.3395 -1.3280
C 0.7502 1.4026 2.0353
H -1.3671 1.5652 0.4351
C -0.8746 0.5960 0.2914
C -1.9889 -0.3844 -0.0780
H -0.9463 0.1086 2.3862
H -0.6844 -1.3040 -2.3948
H 1.2647 1.1460 2.9625
H 2.4335 0.8650 0.8071
H -0.5006 -3.4104 -0.8099
H 0.8000 -2.2222 -2.2956
Br 1.9666 0.1965 -2.9206
C -1.6916 -1.8724 0.0962
H 0.4121 -2.3705 0.2413
H 0.4318 2.9115 -0.2523
H 0.1558 2.2987 2.2383
H 0.3814 -0.6559 1.5381
H -1.7030 -2.1233 1.1584
C -0.1869 0.2741 1.6179
H -0.4493 1.2243 -1.7033
H 1.7785 2.2537 -1.1624
C 0.1337 0.8779 -0.8439
H 1.6953 -0.6214 -0.6163
H -2.2862 -0.1900 -1.1118
C -0.3766 -2.3680 -0.5145
H -2.5220 -2.4226 -0.3502
H 2.3791 2.5625 1.2183
C 1.7557 1.7142 0.9327
H -2.8649 -0.1518 0.5324
C 0.1313 -1.5807 -1.7233

Harmonic vibrations (cm^-1): 55, 134, 149, 175, 187, 224, 258, 311, 321, 334, 355, 401, 428, 475, 495, 582, 629, 698, 759, 787, 805, 841, 854, 869, 905, 924, 964, 976, 982, 1004, 1040, 1054, 1082, 1090, 1101, 1116, 1143, 1167, 1172, 1179, 1200, 1225, 1246, 1277, 1282, 1291, 1310, 1326, 1333, 1338, 1366, 1369, 1378, 1379, 1387, 1390, 1393, 1404, 1416, 1422, 1486, 1489, 1492, 1496, 1499, 1505, 1510, 1513, 2989, 3017, 3018, 3023, 3027, 3028, 3032, 3034, 3039, 3046, 3058, 3067, 3071, 3076, 3080, 3086, 3092, 3103, 3106
Zero-point energy: 178.3 kcal/mol
Entropy at 298.15 K (vibrations below 60 cm^-1 counted as 60): 438.4 J/(mol K)
Rotational constants (GHz): 0.913, 0.536, 0.383

**CCO[C@@H]1CCCCCCO1, C9H18O2**

29
CCO[C@@H]1CCCCCCO1 C9H18O2
C -2.2354 0.8997 1.1885
H -3.0591 1.4220 1.6782
H 0.5404 -1.2976 0.8112
H -1.3780 2.6740 0.3321
H 3.6354 -1.3250 -1.5634
H -2.7472 -0.6259 2.6206
O -0.5496 -0.4777 -0.7554
C -1.8967 -0.3686 1.9876
C 3.3477 -0.5893 -2.3120
H -0.9621 2.4170 2.0083
H -1.4420 -2.4635 1.7789
C 1.8793 -0.2658 -2.1903
H 3.9503 0.3047 -2.1647
C -1.5842 -1.5947 1.1303
H -2.4494 -1.8112 0.4986
O 1.6527 0.2599 -0.8903
H 0.9973 2.1636 0.6020
C 0.3176 0.6265 -0.6689
H 1.2663 -1.1568 -2.3419
C -0.3655 -1.4879 0.2343
H -0.0267 1.2841 -1.4756
H 0.6535 0.6735 1.4350
H -0.2171 -2.4314 -0.2946
H -2.5946 0.6106 0.2016
H 3.5631 -0.9968 -3.2987
H 1.5778 0.4771 -2.9372
C -1.0866 1.9044 1.0515
H -1.0658 -0.1710 2.6714
C 0.2785 1.3459 0.6630

Harmonic vibrations (cm^-1): 48, 75, 103, 162, 200, 212, 239, 255, 289, 291, 363, 382, 425, 475, 504, 552, 673, 759, 783, 820, 838, 853, 880, 903, 921, 983, 994, 1036, 1060, 1067, 1099, 1117, 1139, 1141, 1161, 1189, 1193, 1214, 1234, 1266, 1286, 1304, 1315, 1323, 1344, 1371, 1389, 1393, 1402, 1405, 1409, 1417, 1424, 1446, 1479, 1486, 1493, 1493, 1502, 1505, 1509, 1530, 1536, 3001, 3009, 3021, 3022, 3024, 3038, 3042, 3048, 3055, 3059, 3064, 3067, 3073, 3089, 3096, 3104, 3128, 3134
Zero-point energy: 166.9 kcal/mol
Entropy at 298.15 K (vibrations below 60 cm^-1 counted as 60): 437.2 J/(mol K)
Rotational constants (GHz): 2.120, 0.656, 0.553